Conformers of C/N=C(/CC(F)(F)F)c1ccc(C)cc1, computed (isolated molecules, atoms numbered as in the SMILES, hydrogens last, ±0.1 kcal/mol)

| conformer | shape | energy above the lowest (kcal/mol) |
| --- | --- | --- |
| 1 | N2-C3-C4-C5 -114°; C3-C4-C5-F6 52°; N2-C3-C9-C10 61° | 0.00 |
| 2 | N2-C3-C4-C5 110°; C3-C4-C5-F6 -174°; N2-C3-C9-C10 -61° | 0.01 |
| 3 | N2-C3-C4-C5 76°; C3-C4-C5-F6 60°; N2-C3-C9-C10 57° | 1.37 |